Geometry, calculated (gas phase, Å, at the energy minimum):

15
C7H6O2
H -0.170 1.709 1.259
H 0.345 1.330 -2.977
H 0.349 -1.134 -2.763
O -0.344 -0.263 2.831
C 0.234 0.871 -2.005
H 0.088 2.747 -0.968
H 0.091 -2.179 -0.538
C -0.206 -0.959 1.775
C -0.057 1.094 0.378
C -0.057 -0.303 0.502
C 0.091 -1.102 -0.637
H -0.209 -2.035 1.900
O -0.480 -0.932 4.003
C 0.088 1.671 -0.872
C 0.236 -0.514 -1.886

Structure: [O-]/[O+]=C/c1ccccc1

51
C15H28N4O3S
H 0.288 -3.581 -0.433
H -2.364 -0.332 2.616
S -2.373 -2.833 -1.091
H 0.631 1.718 1.527
C 2.124 -2.452 -0.414
H -3.182 0.477 -1.830
H -0.613 -0.389 2.369
C -3.203 -0.463 -1.285
H -1.325 0.706 3.565
C -2.333 -0.411 0.006
C 2.443 -0.611 -1.760
H 0.592 2.814 -0.649
H 1.718 -0.055 -2.352
H 4.134 0.331 -2.915
N -2.771 -1.550 -2.153
C -1.519 1.406 1.549
H 2.673 -3.392 -0.362
H 4.546 -1.147 -2.030
C 0.699 -2.706 0.082
H -1.927 -1.255 -2.632
H 3.766 -1.672 0.478
C -0.271 2.251 1.825
N 2.782 -1.449 0.411
H -0.289 3.224 1.350
H 0.025 -1.170 -1.068
H 1.328 -2.375 1.837
H -2.799 2.634 2.785
O 0.745 -3.040 1.446
H -1.063 3.426 -0.515
H -3.034 -0.415 0.833
H 3.828 1.578 -0.799
H 4.786 0.325 -0.000
O -0.779 0.580 -1.934
N -0.105 -1.524 -0.126
C -1.511 -1.732 0.107
C 2.617 -0.172 -0.292
C -2.778 2.242 1.768
C 3.947 0.504 -0.671
C -1.458 0.267 2.578
C -0.422 2.718 -1.032
H -1.626 -2.188 1.089
H 1.834 0.426 0.166
N -1.548 0.823 0.171
H -0.217 2.420 2.898
C -0.910 1.291 -0.935
H -3.674 1.639 1.618
O 2.108 -1.988 -1.764
C 3.925 -0.254 -2.024
H -4.229 -0.676 -0.988
H -0.407 2.949 -2.093
H -2.811 3.081 1.074

Structure: CC(=O)N([C@H]1CNS[C@H]1N[C@H](O)[C@@H]1N[C@H]2CC[C@H]2O1)C(C)(C)C

51
C15H28N4O3S
H -1.061 -2.119 -1.242
C -0.049 -1.774 -1.045
N -1.125 1.170 0.799
C 0.104 -1.042 2.646
H 1.645 -2.568 2.934
O 0.980 1.632 -0.922
C -1.138 2.354 -0.018
C 1.411 -1.547 3.216
C 1.227 3.246 -2.632
C -1.763 -1.217 1.105
S -3.740 0.565 1.175
H 0.133 4.159 -1.188
H 0.068 2.148 -4.152
H -3.533 -2.118 1.939
H 1.580 2.805 -4.790
N -0.334 -1.418 1.398
O -0.582 -0.317 3.354
H 0.599 -2.258 -1.774
H -0.696 -3.954 0.512
C -2.108 0.165 0.465
N -3.388 -0.195 2.663
H 0.895 -4.177 -0.220
C 1.913 2.046 -1.904
H 0.749 -3.947 1.526
C 1.939 -1.696 0.342
H 2.013 -0.609 0.367
C 0.470 -2.136 0.355
H -2.693 0.368 3.146
H -2.013 -1.970 0.366
O -0.626 3.442 0.720
H 1.793 4.166 -2.736
H -2.252 0.046 -0.615
H -0.792 1.543 -1.978
H -0.193 0.775 0.828
H 2.529 -2.118 1.147
H 2.385 -2.037 -0.591
C -0.288 2.217 -1.273
C 1.886 1.236 -3.219
H 2.876 2.184 -1.420
C 0.349 -3.645 0.559
H -2.172 2.551 -0.317
C -2.748 -1.449 2.290
H 2.234 -0.902 2.918
N -0.019 3.475 -1.921
H 0.008 -0.698 -1.208
H 1.302 -1.481 4.294
H 1.369 0.281 -3.143
H -0.864 3.261 1.634
H -2.262 -1.893 3.153
H 2.878 1.068 -3.633
C 1.103 2.383 -3.909

Structure: CC(=O)N([C@H]1CNS[C@H]1N[C@@H](O)[C@H]1N[C@@H]2CC[C@@H]2O1)C(C)(C)C

25
C12H10F2O
C 1.554 1.188 -1.144
C -1.842 0.667 -1.154
H 3.498 1.422 -2.016
C 2.014 -1.541 -1.327
H -0.621 1.910 0.021
C 2.983 -0.647 -1.767
H 0.076 -1.774 -0.440
H 1.372 2.253 -1.081
O -1.600 -1.039 1.152
C -0.723 0.835 -0.137
H -2.042 -0.371 -1.413
H 2.187 -2.606 -1.396
C 0.819 -1.072 -0.792
C 2.751 0.720 -1.675
C 0.581 0.299 -0.695
F -2.987 1.217 -0.675
C -1.879 -1.374 2.443
C -1.086 0.707 2.441
C -1.583 -0.348 3.274
C -1.114 0.236 1.171
H 3.913 -1.013 -2.180
H -1.708 -0.337 4.341
H -0.756 1.684 2.745
F -1.526 1.339 -2.290
H -2.280 -2.358 2.595

Structure: FC(F)[C@H](c1ccccc1)c1ccco1